Calculated proton affinities of CC(=O)OCCCF (gas phase, 298.15 K, machine-learned potential, ±0.02 eV)

ion formed,atom,proton affinity (eV)
CC(=[OH+])OCCCF,O,8.712
CC(=O)[OH+]CCCF,O,8.006